Calculated bond dissociation enthalpy by substituent (gas phase, 298.15 K, from a machine-learned potential, ±2 kJ/mol)

substituent	molecule	product	bond dissociation enthalpy (kJ/mol)
bromo	C=CCC(C)CBr	C=CC[C](C)CBr + [H]	390
methylsulfonyl	C=CCC(C)CS(C)(=O)=O	C=CC[C](C)CS(C)(=O)=O + [H]	397
tert-butyl	C=CCC(C)CC(C)(C)C	C=CC[C](C)CC(C)(C)C + [H]	399
mercapto	C=CCC(C)CS	C=CC[C](C)CS + [H]	400
chloro	C=CCC(C)CCl	C=CC[C](C)CCl + [H]	400
methylthio	C=CCC(C)CSC	C=CC[C](C)CSC + [H]	401
dimethylamino	C=CCC(C)CN(C)C	C=CC[C](C)CN(C)C + [H]	404
aminomethyl	C=CCC(C)CCN	C=CC[C](C)CCN + [H]	405
acetyl	C=CCC(C)CC(C)=O	C=CC[C](C)CC(C)=O + [H]	405
phenyl	C=CCC(C)Cc1ccccc1	C=CC[C](C)Cc1ccccc1 + [H]	406
H	C=CCC(C)C	C=CC[C](C)C + [H]	407
carbamoyl	C=CCC(C)CC(N)=O	C=CC[C](C)CC(N)=O + [H]	407
formyl	C=CCC(C)CC=O	C=CC[C](C)CC=O + [H]	407
benzyl	C=CCC(C)CCc1ccccc1	C=CC[C](C)CCc1ccccc1 + [H]	407
hydroxy	C=CCC(C)CO	C=CC[C](C)CO + [H]	408
vinyl	C=CCC(C)CC=C	C=CC[C](C)CC=C + [H]	408
amino	C=CCC(C)CN	C=CC[C](C)CN + [H]	408
methoxycarbonyl	C=CCC(C)CC(=O)OC	C=CC[C](C)CC(=O)OC + [H]	409
carboxy	C=CCC(C)CC(=O)O	C=CC[C](C)CC(=O)O + [H]	410
cyano	C=CCC(C)CC#N	C=CC[C](C)CC#N + [H]	413

substituent	molecule	product	bond dissociation enthalpy (kJ/mol)
2-thienyl	Clc1ccc(CSSCc2cccs2)cc1	Clc1ccc([CH]SSCc2cccs2)cc1 + [H]	355
H	CSSCc1ccc(Cl)cc1	CSS[CH]c1ccc(Cl)cc1 + [H]	361
propynyl	CC#CCSSCc1ccc(Cl)cc1	CC#CCSS[CH]c1ccc(Cl)cc1 + [H]	361
2-furyl	Clc1ccc(CSSCc2ccco2)cc1	Clc1ccc([CH]SSCc2ccco2)cc1 + [H]	363
phenoxy	Clc1ccc(CSSCOc2ccccc2)cc1	Clc1ccc([CH]SSCOc2ccccc2)cc1 + [H]	364
2-oxopropyl	CC(=O)CCSSCc1ccc(Cl)cc1	CC(=O)CCSS[CH]c1ccc(Cl)cc1 + [H]	365
methylsulfonyl	CS(=O)(=O)CSSCc1ccc(Cl)cc1	CS(=O)(=O)CSS[CH]c1ccc(Cl)cc1 + [H]	366

substituent	molecule	product	bond dissociation enthalpy (kJ/mol)
trifluoromethoxy	O=C(CC1CO1)OCOC(F)(F)F	O=C([CH]C1CO1)OCOC(F)(F)F + [H]	387
acetamido	CC(=O)NCOC(=O)CC1CO1	CC(=O)NCOC(=O)[CH]C1CO1 + [H]	387
methoxy	COCOC(=O)CC1CO1	COCOC(=O)[CH]C1CO1 + [H]	387
ethynyl	C#CCOC(=O)CC1CO1	C#CCOC(=O)[CH]C1CO1 + [H]	388
H	COC(=O)CC1CO1	COC(=O)[CH]C1CO1 + [H]	388
allyl	C=CCCOC(=O)CC1CO1	C=CCCOC(=O)[CH]C1CO1 + [H]	389